# Effects of one substituent, calculated (gas phase, 298.15 K, ±2 kJ/mol)

## Bond dissociation enthalpy

substituent: molecule | product | bond dissociation enthalpy (kJ/mol)
cyclopropyl: O=C(CC1CC1)Nc1cccc(O)c1 | O=C(CC1CC1)Nc1[c]ccc(O)c1 + [H] | 478
H: CC(=O)Nc1cccc(O)c1 | CC(=O)Nc1[c]ccc(O)c1 + [H] | 477
carbamoyl: NC(=O)CC(=O)Nc1cccc(O)c1 | NC(=O)CC(=O)Nc1[c]ccc(O)c1 + [H] | 480
nitro: O=C(C[N+](=O)[O-])Nc1cccc(O)c1 | O=C(C[N+](=O)[O-])Nc1[c]ccc(O)c1 + [H] | 480
isopropyl: CC(C)CC(=O)Nc1cccc(O)c1 | CC(C)CC(=O)Nc1[c]ccc(O)c1 + [H] | 477
trifluoromethyl: O=C(CC(F)(F)F)Nc1cccc(O)c1 | O=C(CC(F)(F)F)Nc1[c]ccc(O)c1 + [H] | 478
hydroxy: O=C(CO)Nc1cccc(O)c1 | O=C(CO)Nc1[c]ccc(O)c1 + [H] | 478
methoxycarbonyl: COC(=O)CC(=O)Nc1cccc(O)c1 | COC(=O)CC(=O)Nc1[c]ccc(O)c1 + [H] | 479

methylthio: CSCNC(=O)c1cccc(C)c1 | CSC[N]C(=O)c1cccc(C)c1 + [H] | 441
benzyl: Cc1cccc(C(=O)NCCc2ccccc2)c1 | Cc1cccc(C(=O)[N]CCc2ccccc2)c1 + [H] | 449
H: CNC(=O)c1cccc(C)c1 | C[N]C(=O)c1cccc(C)c1 + [H] | 442
mercapto: Cc1cccc(C(=O)NCS)c1 | Cc1cccc(C(=O)[N]CS)c1 + [H] | 444
carbamoyl: Cc1cccc(C(=O)NCC(N)=O)c1 | Cc1cccc(C(=O)[N]CC(N)=O)c1 + [H] | 448
chloro: Cc1cccc(C(=O)NCCl)c1 | Cc1cccc(C(=O)[N]CCl)c1 + [H] | 454
hydroxymethyl: Cc1cccc(C(=O)NCCO)c1 | Cc1cccc(C(=O)[N]CCO)c1 + [H] | 443
acetoxy: CC(=O)OCNC(=O)c1cccc(C)c1 | CC(=O)OC[N]C(=O)c1cccc(C)c1 + [H] | 456

## Loss of hydrogen from the alcohol

substituent: molecule | product | reaction enthalpy (kJ/mol)
4-chlorophenyl: C=C(C)C(O)C(=O)Cc1ccc(Cl)cc1 | C=C(C)C(=O)C(=O)Cc1ccc(Cl)cc1 + [H][H] | 82
4-(trifluoromethyl)phenyl: C=C(C)C(O)C(=O)Cc1ccc(C(F)(F)F)cc1 | C=C(C)C(=O)C(=O)Cc1ccc(C(F)(F)F)cc1 + [H][H] | 79
dihydroxyboryl: C=C(C)C(O)C(=O)CB(O)O | C=C(C)C(=O)C(=O)CB(O)O + [H][H] | 68
cyclopropyl: C=C(C)C(O)C(=O)CC1CC1 | C=C(C)C(=O)C(=O)CC1CC1 + [H][H] | 81
ethyl: C=C(C)C(O)C(=O)CCC | C=C(C)C(=O)C(=O)CCC + [H][H] | 83
carboxymethyl: C=C(C)C(O)C(=O)CCC(=O)O | C=C(C)C(=O)C(=O)CCC(=O)O + [H][H] | 81
nitro: C=C(C)C(O)C(=O)C[N+](=O)[O-] | C=C(C)C(=O)C(=O)C[N+](=O)[O-] + [H][H] | 76
methyl: C=C(C)C(O)C(=O)CC | C=C(C)C(=O)C(=O)CC + [H][H] | 83